Conformers (calculated, gas phase, atoms numbered as in the SMILES, hydrogens last, machine-learned potential, ±0.004 eV):

C#CCC(=N)NC(C)=O

conformer	shape	relative energy (eV)
1	C2-C3-C4-N5 0°; C3-C4-N6-C7 -1°; C4-N6-C7-C8 -177°	0.000
2	C2-C3-C4-N5 -147°; C3-C4-N6-C7 177°; C4-N6-C7-C8 175°; hydrogen bond N5-H···O9 2.04 Å	0.024
3	C2-C3-C4-N5 148°; C3-C4-N6-C7 -176°; C4-N6-C7-C8 -180°; hydrogen bond N5-H···O9 2.04 Å	0.024
4	C2-C3-C4-N5 -112°; C3-C4-N6-C7 19°; C4-N6-C7-C8 -177°	0.117
5	C2-C3-C4-N5 -111°; C3-C4-N6-C7 19°; C4-N6-C7-C8 177°	0.121

CC(=O)Cc1ccc(C(C)(C)C)cc1

conformer	shape	relative energy (eV)
1	C1-C2-C4-C5 74°; C2-C4-C5-C6 61°; C7-C8-C9-C10 -120°	0.000
2	C1-C2-C4-C5 57°; C2-C4-C5-C6 -109°; C7-C8-C9-C10 0°	0.002
3	C1-C2-C4-C5 -62°; C2-C4-C5-C6 -67°; C7-C8-C9-C10 -120°	0.004
4	C1-C2-C4-C5 -165°; C2-C4-C5-C6 -71°; C7-C8-C9-C10 -121°	0.051
5	C1-C2-C4-C5 -177°; C2-C4-C5-C6 -86°; C7-C8-C9-C10 -60°	0.053

CC(=O)CCC(=N)C=O

conformer	shape	relative energy (eV)
1	C1-C2-C4-C5 -170°; C2-C4-C5-C6 72°; C4-C5-C6-N7 -93°; C5-C6-C8-O9 -2°	0.000
2	C1-C2-C4-C5 176°; C2-C4-C5-C6 177°; C4-C5-C6-N7 -109°; C5-C6-C8-O9 1°	0.052
3	C1-C2-C4-C5 180°; C2-C4-C5-C6 180°; C4-C5-C6-N7 1°; C5-C6-C8-O9 180°	0.091
4	C1-C2-C4-C5 100°; C2-C4-C5-C6 -179°; C4-C5-C6-N7 -104°; C5-C6-C8-O9 1°	0.108

CN(C)CN=C=N

conformer	shape	relative energy (eV)
1	C1-N2-C4-N5 -64°; N2-C4-N5-C6 152°	0.000
2	C1-N2-C4-N5 -72°; N2-C4-N5-C6 -30°	0.078
3	C1-N2-C4-N5 -64°; N2-C4-N5-C6 -161°	0.101